## Bonds broken and formed (computed, gas phase, 298.15 K, bond dissociation enthalpies in kcal/mol, ±0.5 kcal/mol)

COCCOC(=O)OCF + S -> COCCS + O=C(O)OCF; broken C-O in COCCOC(=O)OCF 91.1, S-H in S 90.9; formed C-S in COCCS 75.9, O-H in O=C(O)OCF 111.3; ΔH 182.0 - 187.2 = -5.2 kcal/mol

COCOC(=O)OC + ClCl -> Cl + COC(=O)OCOCCl; broken H-C in COCOC(=O)OC 98.3, Cl-Cl in ClCl 57.8; formed H-Cl in Cl 103.0, C-Cl in COC(=O)OCOCCl 83.9; ΔH 156.1 - 186.9 = -30.8 kcal/mol